**Calculated conformers (isolated molecules, atoms numbered as in the SMILES, hydrogens last, ±0.4 kJ/mol)**

**CO[C@]1(N)C[C@]1(NN)N(C)COCSC**

conformer: shape | energy above the lowest (kJ/mol)
1: C1-O2-C3-N4 71°; O2-C3-N4-H19 60°; C5-C6-N7-N8 159°; C6-N7-N8-H24 32°; C5-C6-N9-C10 83°; hydrogen bond N8-H···O12 1.98 Å | 0.00
2: C1-O2-C3-N4 -42°; O2-C3-N4-H19 120°; C5-C6-N7-N8 141°; C6-N7-N8-H24 -164°; C5-C6-N9-C10 72°; hydrogen bond N8-H···O12 2.06 Å | 11.29
3: C1-O2-C3-N4 -69°; O2-C3-N4-H19 -57°; C5-C6-N7-N8 -70°; C6-N7-N8-H24 32°; C5-C6-N9-C10 -171°; hydrogen bond N7-H···N4 2.27 Å | 12.91
4: C1-O2-C3-N4 75°; O2-C3-N4-H19 62°; C5-C6-N7-N8 -84°; C6-N7-N8-H24 168°; C5-C6-N9-C10 -126° | 13.19
5: C1-O2-C3-N4 73°; O2-C3-N4-H19 -78°; C5-C6-N7-N8 140°; C6-N7-N8-H24 -44°; C5-C6-N9-C10 82°; hydrogen bond N8-H···O12 2.13 Å | 17.54

**CO[C@]1(N)C[C@@]1(NN)N(C)COCSC**

1: C1-O2-C3-N4 68°; O2-C3-N4-H19 178°; C5-C6-N7-N8 -135°; C6-N7-N8-H24 -82°; C5-C6-N9-C10 -82° | 0.00
2: C1-O2-C3-N4 -66°; O2-C3-N4-H19 -72°; C5-C6-N7-N8 72°; C6-N7-N8-H24 -86°; C5-C6-N9-C10 156°; hydrogen bond N4-H···N9 2.26 Å; hydrogen bond N8-H···O12 2.01 Å | 1.73
3: C1-O2-C3-N4 69°; O2-C3-N4-H19 178°; C5-C6-N7-N8 -125°; C6-N7-N8-H24 -82°; C5-C6-N9-C10 156°; hydrogen bond N8-H···O2 2.18 Å | 4.65
4: C1-O2-C3-N4 66°; O2-C3-N4-H19 -176°; C5-C6-N7-N8 -136°; C6-N7-N8-H24 81°; C5-C6-N9-C10 151° | 6.42
5: C1-O2-C3-N4 -56°; O2-C3-N4-H19 75°; C5-C6-N7-N8 -156°; C6-N7-N8-H24 -87°; C5-C6-N9-C10 -57°; hydrogen bond N4-H···O12 2.27 Å | 7.82

**CO[C@]1(N)CC[C@H](/C=N/O)[C@](Cl)(/C=N/O)[C@@H]1[C@@H](C)c1cccnc1**

1: C1-O2-C3-N4 63°; O2-C3-N4-H28 -84°; C6-C7-C8-N9 106°; C8-N9-O10-H36 -178°; C7-C11-C13-N14 98°; O2 on C3 axial; N4 on C3 equatorial; C8 on C7 equatorial; Cl12 on C11 equatorial; C13 on C11 axial; C17 on C16 equatorial | 0.00
2: C1-O2-C3-N4 56°; O2-C3-N4-H28 99°; C6-C7-C8-N9 2°; C8-N9-O10-H36 178°; C7-C11-C13-N14 113°; O2 on C3 axial; N4 on C3 equatorial; C8 on C7 equatorial; Cl12 on C11 equatorial; C13 on C11 axial; C17 on C16 equatorial | 5.67
3: C1-O2-C3-N4 49°; O2-C3-N4-H28 159°; C6-C7-C8-N9 4°; C8-N9-O10-H36 179°; C7-C11-C13-N14 97°; O2 on C3 axial; N4 on C3 equatorial; C8 on C7 equatorial; Cl12 on C11 equatorial; C13 on C11 axial; C17 on C16 equatorial | 8.86
4: C1-O2-C3-N4 50°; O2-C3-N4-H28 154°; C6-C7-C8-N9 5°; C8-N9-O10-H36 179°; C7-C11-C13-N14 97°; O2 on C3 axial; N4 on C3 equatorial; C8 on C7 equatorial; Cl12 on C11 equatorial; C13 on C11 axial; C17 on C16 equatorial | 9.08
5: C1-O2-C3-N4 51°; O2-C3-N4-H28 -83°; C6-C7-C8-N9 5°; C8-N9-O10-H36 179°; C7-C11-C13-N14 95°; O2 on C3 axial; N4 on C3 equatorial; C8 on C7 equatorial; Cl12 on C11 equatorial; C13 on C11 axial; C17 on C16 equatorial | 12.87

**CO[C@]1(N)CC[C@H](/C=N\O)[C@](Cl)(/C=N\O)[C@H]1[C@H](C)c1cccnc1**

1: C1-O2-C3-N4 65°; O2-C3-N4-H28 -66°; C6-C7-C8-N9 77°; C8-N9-O10-H36 177°; C7-C11-C13-N14 55°; O2 on C3 equatorial; N4 on C3 axial; C8 on C7 axial; Cl12 on C11 axial; C13 on C11 equatorial; C17 on C16 equatorial | 0.00
2: C1-O2-C3-N4 49°; O2-C3-N4-H28 -69°; C6-C7-C8-N9 79°; C8-N9-O10-H36 178°; C7-C11-C13-N14 -61° | 2.78
3: C1-O2-C3-N4 55°; O2-C3-N4-H28 -68°; C6-C7-C8-N9 72°; C8-N9-O10-H36 177°; C7-C11-C13-N14 149° | 15.61
4: C1-O2-C3-N4 165°; O2-C3-N4-H28 -57°; C6-C7-C8-N9 79°; C8-N9-O10-H36 177°; C7-C11-C13-N14 -63° | 17.84
5: C1-O2-C3-N4 60°; O2-C3-N4-H28 -68°; C6-C7-C8-N9 75°; C8-N9-O10-H36 177°; C7-C11-C13-N14 87° | 19.79